**Geometry, computed (isolated molecules, Å, at the energy minimum)**

CC(=O)[C@@H]1CC[C@H]2NCC[C@@]2(F)N1, C9H15FN2O

Rotational constants (GHz): 1.662, 0.583, 0.492

28
CC(=O)[C@@H]1CC[C@H]2NCC[C@@]2(F)N1 C9H15FN2O
H 2.3905 -1.7924 -2.9864
H -2.3282 0.5572 -0.0538
N 1.1331 -2.1309 -1.3239
C -0.9688 -0.4119 1.2713
C 0.8074 -1.3256 -0.1525
F 1.5990 0.8884 0.2315
H 3.1499 -1.4229 -1.4254
H -1.2549 -1.8689 -0.3004
O -0.8564 3.0561 0.3151
H 0.9711 0.1490 -2.8449
H -0.1591 -0.1065 1.9383
C -0.5317 -1.6438 0.4844
N -0.4369 0.6530 -0.8900
C -1.3100 2.1050 0.9110
H -0.3821 1.5709 -1.3159
H -1.3474 1.7908 3.0210
C 1.6508 0.0248 -2.0054
C 2.2089 -1.3957 -1.9902
H -0.4526 -2.5150 1.1349
H -2.9307 1.7213 2.2653
C -1.2947 0.7132 0.2846
H 2.4185 0.7933 -2.0365
H -1.8416 -0.6207 1.8875
H -2.1202 3.2965 2.4819
H 1.4135 -3.0674 -1.0652
C 0.8530 0.1114 -0.7033
H 1.5943 -1.3748 0.6127
C -1.9749 2.2455 2.2542

CN(C)CC(=O)[C@@H](O)OC(F)(F)F, C6H10F3NO3

Rotational constants (GHz): 1.382, 0.446, 0.410

23
CN(C)CC(=O)[C@@H](O)OC(F)(F)F C6H10F3NO3
F -2.8218 3.0116 -0.5014
O -0.1726 0.0755 -1.8433
C -0.6199 -2.0531 1.4276
O -1.0692 1.7512 -0.4890
H -0.3010 0.4364 1.5445
F -2.1028 2.2722 -2.3935
N 0.2189 -1.2946 0.5088
O 2.1574 1.4860 0.0584
H -0.8825 -3.0052 0.9716
C 0.1117 1.2140 -1.1357
H 2.0339 -1.4848 -0.5278
H -0.3038 -0.6308 -1.1770
C -1.7367 2.6881 -1.1837
H 1.1316 -2.9874 -0.3100
C 0.5889 -0.0058 1.0946
H -0.1079 -2.2513 2.3781
C 1.0762 0.9523 0.0232
C 1.4192 -2.0535 0.1680
H 1.3685 -0.0981 1.8598
F -1.0076 3.7953 -1.3587
H 0.5339 1.9614 -1.8019
H -1.5341 -1.4993 1.6295
H 2.0199 -2.2798 1.0579

CN(/C=C/[SiH3])COc1ccccc1, C10H15NOSi

Rotational constants (GHz): 1.597, 0.255, 0.242

28
CN(/C=C/[SiH3])COc1ccccc1 C10H15NOSi
C 1.0720 -0.1111 -0.2448
H -3.6561 -2.8581 -1.9823
H 0.9255 0.8531 2.0664
O -0.3078 -0.2471 -0.5899
H 0.7890 3.7248 1.0019
Si 0.3729 3.3141 3.4983
C 0.0739 -2.6182 -0.9979
H -2.2275 -4.8863 -2.0513
H 0.3310 2.0411 4.2494
C -2.6121 -2.7959 -1.7097
C -0.7357 -1.4855 -0.9633
C -0.4757 -3.8386 -1.3925
H 0.1566 -4.7151 -1.4147
H -0.9278 4.0010 3.6458
H 1.1162 -2.5737 -0.7225
H 1.9791 3.0256 -0.7733
C 0.9821 1.6646 1.3485
N 1.3428 1.2382 0.0855
C 0.7486 2.9318 1.7398
H 1.2973 -0.7463 0.6142
H 1.6831 -0.4123 -1.0980
C -2.0822 -1.5777 -1.3210
C -1.8111 -3.9368 -1.7489
H 1.6485 1.7106 -1.9080
H 0.3032 2.5930 -1.1625
C 1.3088 2.1980 -0.9978
H 1.3941 4.1912 4.1108
H -2.6889 -0.6846 -1.2822

CN(/C=C\[SiH3])COc1ccccc1, C10H15NOSi

Rotational constants (GHz): 2.247, 0.251, 0.242

28
CN(/C=C\[SiH3])COc1ccccc1 C10H15NOSi
Si -4.4472 -1.4790 -0.3977
H 2.0542 2.0565 -0.6481
H -2.0882 1.4347 0.6652
C -0.1116 0.7943 -0.6713
H -4.8871 -1.2523 -1.7927
C 4.5270 0.7234 1.2466
C 2.5413 1.3634 0.0203
C 3.8476 -0.3867 1.7477
C 1.8738 0.2500 0.5251
H -5.6569 -1.6745 0.4255
H -0.1755 1.7977 -0.2464
N -1.4167 0.2911 -0.8930
H 4.3811 2.4542 -0.0078
C 2.5317 -0.6257 1.3912
H -0.7262 -0.9444 -2.4057
C -2.3649 0.5713 0.0702
H -1.3707 -1.8211 -1.0075
H 1.9908 -1.4808 1.7704
C 3.8685 1.5885 0.3875
C -3.5436 -0.0336 0.3206
H -4.0988 0.4620 1.1101
H -2.4660 -1.0049 -2.1471
H 5.5542 0.9076 1.5250
H 4.3476 -1.0698 2.4198
H -3.6764 -2.7386 -0.3841
O 0.5799 -0.0654 0.2363
C -1.5029 -0.9450 -1.6442
H 0.4351 0.8269 -1.6160

O=C(/C=C(/O)C(F)(F)F)CCCl, C6H6ClF3O2

Rotational constants (GHz): 2.193, 0.298, 0.276

18
O=C(/C=C(/O)C(F)(F)F)CCCl C6H6ClF3O2
C 0.3339 -1.0702 1.5993
Cl 1.0893 -1.6846 4.1238
F -0.6750 1.9157 -3.3649
C 0.8655 -0.4390 2.8644
H -0.6188 -1.6419 -0.7939
H 0.1791 0.3012 3.2601
C -0.3926 -0.5846 -0.7582
H 1.0216 -1.8351 1.2316
C 0.1263 -0.0399 0.5100
C -0.6153 0.1005 -1.8886
C -0.3684 1.5945 -2.0861
F -1.1378 2.3415 -1.3126
H -0.6141 -1.5785 1.7890
F 0.8977 1.9284 -1.9045
O 0.3747 1.1347 0.6929
H -1.1960 0.0714 -3.6968
O -1.0985 -0.5457 -2.9653
H 1.8285 0.0317 2.6999

O=C(/C=C(\O)C(F)(F)F)CCCl, C6H6ClF3O2

Rotational constants (GHz): 2.322, 0.262, 0.246

18
O=C(/C=C(\O)C(F)(F)F)CCCl C6H6ClF3O2
C 1.1109 1.5014 -0.2085
F 2.4378 3.1581 0.7788
C -2.3401 -2.0066 0.0140
H -3.0377 -1.3646 0.5406
C -0.9057 -1.6434 0.3233
H -0.7031 -1.7473 1.3914
C 2.4945 2.0722 0.0121
H -0.2182 -2.3242 -0.1832
F 3.2948 1.1892 0.6061
F 3.0500 2.4167 -1.1472
C -0.5742 -0.2344 -0.0921
O -1.4258 0.4840 -0.6224
H 1.5083 -0.3948 0.6201
O 0.3050 2.3732 -0.7847
Cl -2.6644 -3.6827 0.5305
H -0.5631 1.9091 -0.8831
C 0.7774 0.2436 0.1534
H -2.5464 -1.9496 -1.0491